# Computed bonds broken and formed (gas phase, 298.15 K, bond dissociation enthalpies in kcal/mol, machine-learned potential, ±0.6 kcal/mol)

O=Cc1cccc(NC(=O)CS)c1 + methane (C) → methanethiol (CS) + CC(=O)Nc1cccc(C=O)c1; broken S-C in O=Cc1cccc(NC(=O)CS)c1 71.7, C-H in methane (C) 104.7; formed S-C in methanethiol (CS) 74.4, C-H in CC(=O)Nc1cccc(C=O)c1 98.4; ΔH 176.4 - 172.8 = 3.6 kcal/mol